Computed bond strengths (isolated molecules, 298.15 K, some bonds left out, ±0.02 eV)

NC1CC(C2CC2)CCC1=O

bond	radicals formed	bond dissociation enthalpy (eV)
C-H	NC1CC(C2[CH]C2)CCC1=O + hydrogen atom, [H]	4.724
C-H	NC1CC([C]2CC2)CCC1=O + hydrogen atom, [H]	4.626
N-H	[NH]C1CC(C2CC2)CCC1=O + hydrogen atom, [H]	4.368
C-H	NC1[CH]C(C2CC2)CCC1=O + hydrogen atom, [H]	4.307
C-H	NC1CC(C2CC2)[CH]CC1=O + hydrogen atom, [H]	4.297
C-C	NC1C[CH]CCC1=O + [CH]1CC1	4.266
C-H	NC1C[C](C2CC2)CCC1=O + hydrogen atom, [H]	4.171
C-H	NC1CC(C2CC2)C[CH]C1=O + hydrogen atom, [H]	4.069
C-N	amino radical, [NH2] + O=C1[CH]CC(C2CC2)CC1	3.428
C-H	N[C]1CC(C2CC2)CCC1=O + hydrogen atom, [H]	3.310

NC(N)C(=O)OCCl

bond	radicals formed	bond dissociation enthalpy (eV)
N-H	[NH]C(N)C(=O)OCCl + hydrogen atom, [H]	4.452
C-H	NC(N)C(=O)O[CH]Cl + hydrogen atom, [H]	4.272
C-O	NC(N)[C]=O + [O]CCl	4.136
C-C	N[CH]N + O=[C]OCCl	3.721
C-Cl	[CH2]OC(=O)C(N)N + chlorine atom, [Cl]	3.570
C-H	N[C](N)C(=O)OCCl + hydrogen atom, [H]	3.186
C-N	amino radical, [NH2] + N[CH]C(=O)OCCl	3.014

CN(C)C(CO)CO

bond	radicals formed	bond dissociation enthalpy (eV)
O-H	CN(C)C(C[O])CO + hydrogen atom, [H]	4.515
C-O	[CH2]C(CO)N(C)C + hydroxyl radical, [OH]	4.117
C-H	[CH2]N(C)C(CO)CO + hydrogen atom, [H]	4.101
C-H	CN(C)C([CH]O)CO + hydrogen atom, [H]	4.032
C-H	CN(C)[C](CO)CO + hydrogen atom, [H]	3.981
C-N	C[N]C + OC[CH]CO	3.503
C-C	CN(C)[CH]CO + [CH2]O	3.424
C-N	methyl radical, [CH3] + C[N]C(CO)CO	3.403

SCSCCl

bond	radicals formed	bond dissociation enthalpy (eV)
C-H	SCS[CH]Cl + hydrogen atom, [H]	4.075
C-H	S[CH]SCCl + hydrogen atom, [H]	3.979
S-H	[S]CSCCl + hydrogen atom, [H]	3.794
C-Cl	[CH2]SCS + chlorine atom, [Cl]	3.347
C-S	[S]CS + [CH2]Cl	3.139
C-S	[CH2]S + [S]CCl	3.009
C-S	sulfanyl radical, [SH] + [CH2]SCCl	2.986

CC(=O)CCC(O)Br

bond	radicals formed	bond dissociation enthalpy (eV)
O-H	CC(=O)CCC([O])Br + hydrogen atom, [H]	4.579
C-H	CC(=O)C[CH]C(O)Br + hydrogen atom, [H]	4.249
C-O	CC(=O)CC[CH]Br + hydroxyl radical, [OH]	4.238
C-H	[CH2]C(=O)CCC(O)Br + hydrogen atom, [H]	4.182
C-H	CC(=O)CC[C](O)Br + hydrogen atom, [H]	4.138
C-H	CC(=O)[CH]CC(O)Br + hydrogen atom, [H]	4.002
C-C	[CH2]CC(C)=O + O[CH]Br	3.923
C-C	methyl radical, [CH3] + O=[C]CCC(O)Br	3.742
C-C	acetyl radical, C[C]=O + [CH2]CC(O)Br	3.701
C-C	[CH2]C(C)=O + [CH2]C(O)Br	3.659
C-Br	CC(=O)CC[CH]O + bromine atom, [Br]	2.950

COC(=O)c1cccc(S(=O)(=O)NCC(=O)O)c1

bond	radicals formed	bond dissociation enthalpy (eV)
C-H	COC(=O)c1[c]ccc(S(=O)(=O)NCC(=O)O)c1 + hydrogen atom, [H]	4.999
C-H	COC(=O)c1[c]c(S(=O)(=O)NCC(=O)O)ccc1 + hydrogen atom, [H]	4.991
C-H	COC(=O)c1cc[c]c(S(=O)(=O)NCC(=O)O)c1 + hydrogen atom, [H]	4.980
C-H	COC(=O)c1c[c]cc(S(=O)(=O)NCC(=O)O)c1 + hydrogen atom, [H]	4.926
O-H	COC(=O)c1cccc(S(=O)(=O)NCC([O])=O)c1 + hydrogen atom, [H]	4.844
C-O	COC(=O)c1cccc(S(=O)(=O)NC[C]=O)c1 + hydroxyl radical, [OH]	4.784
C-C	CO[C]=O + O=C(O)CNS(=O)(=O)c1c[c]ccc1	4.678
N-H	COC(=O)c1cccc(S(=O)(=O)[N]CC(=O)O)c1 + hydrogen atom, [H]	4.553
C-O	methoxy radical, C[O] + O=[C]c1cccc(S(=O)(=O)NCC(=O)O)c1	4.403
C-H	[CH2]OC(=O)c1cccc(S(=O)(=O)NCC(=O)O)c1 + hydrogen atom, [H]	4.314
C-O	methyl radical, [CH3] + [O]C(=O)c1cccc(S(=O)(=O)NCC(=O)O)c1	3.852
C-C	[CH2]NS(=O)(=O)c1cccc(C(=O)OC)c1 + O=[C]O	3.809
C-H	COC(=O)c1cccc(S(=O)(=O)N[CH]C(=O)O)c1 + hydrogen atom, [H]	3.725
C-S	COC(=O)c1c[c]ccc1 + O=C(O)CN[S](=O)=O	3.713
C-N	COC(=O)c1cccc(S([NH])(=O)=O)c1 + [CH2]C(=O)O	3.711
N-S	COC(=O)c1cccc([S](=O)=O)c1 + [NH]CC(=O)O	3.236

FC(F)C1c2cn[nH]c2CCC1Cc1cnsn1

bond	radicals formed	bond dissociation enthalpy (eV)
C-F	fluorine atom, [F] + F[CH]C1c2cn[nH]c2CCC1Cc1cnsn1	5.191
C-H	FC(F)C1c2[c]n[nH]c2CCC1Cc1cnsn1 + hydrogen atom, [H]	5.061
C-H	FC(F)C1c2cn[nH]c2CCC1Cc1[c]nsn1 + hydrogen atom, [H]	4.880
N-H	FC(F)C1C2=C(CCC1Cc1cnsn1)[N]N=C2 + hydrogen atom, [H]	4.583
C-C	[CH2]C1CCc2[nH]ncc2C1C(F)F + [c]1cnsn1	4.572
C-H	F[C](F)C1c2cn[nH]c2CCC1Cc1cnsn1 + hydrogen atom, [H]	4.377
C-H	FC(F)C1c2cn[nH]c2C[CH]C1Cc1cnsn1 + hydrogen atom, [H]	4.268
C-H	FC(F)C1[C](Cc2cnsn2)CCc2[nH]ncc21 + hydrogen atom, [H]	4.184
C-H	FC(F)C1c2cn[nH]c2CCC1[CH]c1cnsn1 + hydrogen atom, [H]	3.849
C-H	FC(F)C1c2cn[nH]c2[CH]CC1Cc1cnsn1 + hydrogen atom, [H]	3.797
C-H	FC(F)[C]1c2cn[nH]c2CCC1Cc1cnsn1 + hydrogen atom, [H]	3.777
C-C	F[CH]F + [CH]1c2cn[nH]c2CCC1Cc1cnsn1	3.624
C-C	FC(F)C1[CH]CCc2[nH]ncc21 + [CH2]c1cnsn1	3.352

NCc1ccnc(C2CC2)n1

bond	radicals formed	bond dissociation enthalpy (eV)
C-H	NCc1[c]cnc(C2CC2)n1 + hydrogen atom, [H]	4.966
C-C	NCc1ccn[c]n1 + [CH]1CC1	4.907
C-H	NCc1ccnc(C2[CH]C2)n1 + hydrogen atom, [H]	4.793
C-H	NCc1c[c]nc(C2CC2)n1 + hydrogen atom, [H]	4.608
C-H	NCc1ccnc([C]2CC2)n1 + hydrogen atom, [H]	4.481
N-H	[NH]Cc1ccnc(C2CC2)n1 + hydrogen atom, [H]	4.348
C-C	[CH2]N + [c]1ccnc(C2CC2)n1	3.975
C-H	N[CH]c1ccnc(C2CC2)n1 + hydrogen atom, [H]	3.288
C-N	amino radical, [NH2] + [CH2]c1ccnc(C2CC2)n1	3.288